Conformers (computed, isolated molecules, atoms numbered as in the SMILES, hydrogens last, ±0.004 eV):

COc1cc(/N=C\c2ccon2)cc(NN)n1

conformer: shape, relative energy (eV)
1: C1-O2-C3-C4 -180°; C4-C5-N6-C7 -92°; N6-C7-C8-C9 1°; C13-C14-N15-N16 -20°; C14-N15-N16-H27 82°, 0.000
2: C1-O2-C3-C4 180°; C4-C5-N6-C7 -86°; N6-C7-C8-C9 -6°; C13-C14-N15-N16 164°; C14-N15-N16-H27 -29°, 0.002
3: C1-O2-C3-C4 -179°; C4-C5-N6-C7 -92°; N6-C7-C8-C9 2°; C13-C14-N15-N16 -165°; C14-N15-N16-H27 -85°, 0.008

COc1cc(/N=N/[C@H]2NCCCCS2)on1

1: C1-O2-C3-C4 179°; C4-C5-N6-N7 2°; N6-N7-C8-N9 -32°, 0.000
2: C1-O2-C3-C4 -179°; C4-C5-N6-N7 -4°; N6-N7-C8-N9 138°, 0.029
3: C1-O2-C3-C4 -179°; C4-C5-N6-N7 2°; N6-N7-C8-N9 131°, 0.031